**Calculated reaction enthalpies from bond strengths (isolated molecules, 298.15 K, bond dissociation enthalpies in kcal/mol, ±0.6 kcal/mol)**

CC(=O)OC1CN(c2ccccc2)CCO1 + [H][H] (hydrogen) → CC(=O)O (acetic acid) + c1ccc(N2CCOCC2)cc1; broken O-C in CC(=O)OC1CN(c2ccccc2)CCO1 91.4, H-H in [H][H] (hydrogen) 104.1; formed O-H in CC(=O)O (acetic acid) 109.3, C-H in c1ccc(N2CCOCC2)cc1 97.2; ΔH 195.5 - 206.5 = -11.0 kcal/mol